Proton affinities (calculated, isolated molecules, 298.15 K, from a machine-learned potential, ±0.6 kcal/mol)

CC(c1ccccc1)S(N)(=O)=O

| ion formed | atom | proton affinity (kcal/mol) |
| --- | --- | --- |
| CC(c1ccccc1)S(N)(=O)=[OH+] | O | 196.6 |

CC(c1ccccc1)c1ccccc1C=CN1CCCNC1

| ion formed | atom | proton affinity (kcal/mol) |
| --- | --- | --- |
| CC(c1ccccc1)c1ccccc1C=CN1CCC[NH2+]C1 | N | 236.9 |
| CC(c1ccccc1)c1ccccc1C=C[NH+]1CCCNC1 | N | 233.2 |